Computed conformers (gas phase, atoms numbered as in the SMILES, hydrogens last, ±0.4 kJ/mol)

COC(=O)[C@@H]1CCC[C@@H]1CO

conformer: shape | ΔE (kJ/mol)
1: C1-O2-C3-O4 1°; O2-C3-C5-C6 -134°; C8-C9-C10-O11 -56°; C9-C10-O11-H25 -75°; hydrogen bond O11-H···O4 1.96 Å | 0.00
2: C1-O2-C3-O4 2°; O2-C3-C5-C6 -157°; C8-C9-C10-O11 -178°; C9-C10-O11-H25 72° | 2.73
3: C1-O2-C3-O4 -1°; O2-C3-C5-C6 20°; C8-C9-C10-O11 -174°; C9-C10-O11-H25 75°; hydrogen bond O11-H···O4 2.11 Å | 3.08

COC(=O)[C@@H]1CCC[C@@H]1F

1: C1-O2-C3-O4 2°; O2-C3-C5-C6 -179° | 0.00
2: C1-O2-C3-O4 -2°; O2-C3-C5-C6 5° | 3.79
3: C1-O2-C3-O4 -2°; O2-C3-C5-C6 1° | 3.84
4: C1-O2-C3-O4 -2°; O2-C3-C5-C6 16° | 5.48
5: C1-O2-C3-O4 3°; O2-C3-C5-C6 -148° | 6.75

COC(=O)[C@@H]1CCC[C@@H]1OC

1: C1-O2-C3-O4 2°; O2-C3-C5-C6 179°; C8-C9-O10-C11 81° | 0.00
2: C1-O2-C3-O4 4°; O2-C3-C5-C6 -152°; C8-C9-O10-C11 167° | 0.55
3: C1-O2-C3-O4 -2°; O2-C3-C5-C6 -4°; C8-C9-O10-C11 84° | 3.20
4: C1-O2-C3-O4 -2°; O2-C3-C5-C6 38°; C8-C9-O10-C11 172° | 3.28
5: C1-O2-C3-O4 3°; O2-C3-C5-C6 -144°; C8-C9-O10-C11 67° | 4.25

COC(=O)[C@@H]1CCC[C@H]1OC

1: C1-O2-C3-O4 1°; O2-C3-C5-C6 -151°; C8-C9-O10-C11 -168° | 0.00
2: C1-O2-C3-O4 -1°; O2-C3-C5-C6 -110°; C8-C9-O10-C11 -172° | 1.01
3: C1-O2-C3-O4 -1°; O2-C3-C5-C6 -83°; C8-C9-O10-C11 -81° | 2.31
4: C1-O2-C3-O4 -1°; O2-C3-C5-C6 -97°; C8-C9-O10-C11 -170° | 2.42
5: C1-O2-C3-O4 -1°; O2-C3-C5-C6 -81°; C8-C9-O10-C11 -78° | 2.55

COC(=O)[C@@H]1CCC[C@@H]1OC(C)=O

1: C1-O2-C3-O4 7°; O2-C3-C5-C6 -149°; C8-C9-O10-C11 161°; C9-O10-C11-C12 173° | 0.00
2: C1-O2-C3-O4 -6°; O2-C3-C5-C6 45°; C8-C9-O10-C11 161°; C9-O10-C11-C12 176° | 8.17
3: C1-O2-C3-O4 -1°; O2-C3-C5-C6 26°; C8-C9-O10-C11 170°; C9-O10-C11-C12 172° | 9.19
4: C1-O2-C3-O4 0°; O2-C3-C5-C6 -23°; C8-C9-O10-C11 85°; C9-O10-C11-C12 176° | 9.45
5: C1-O2-C3-O4 0°; O2-C3-C5-C6 -27°; C8-C9-O10-C11 86°; C9-O10-C11-C12 177° | 9.51

COC(=O)[C@@H]1CCC[C@H]1OC(C)=O

1: C1-O2-C3-O4 2°; O2-C3-C5-C6 -103°; C8-C9-O10-C11 -173°; C9-O10-C11-C12 178° | 0.00
2: C1-O2-C3-O4 3°; O2-C3-C5-C6 -105°; C8-C9-O10-C11 -173°; C9-O10-C11-C12 179° | 1.13
3: C1-O2-C3-O4 -3°; O2-C3-C5-C6 80°; C8-C9-O10-C11 -172°; C9-O10-C11-C12 180° | 4.61
4: C1-O2-C3-O4 -1°; O2-C3-C5-C6 -80°; C8-C9-O10-C11 -80°; C9-O10-C11-C12 -179° | 4.65
5: C1-O2-C3-O4 2°; O2-C3-C5-C6 -169°; C8-C9-O10-C11 -81°; C9-O10-C11-C12 -178° | 6.26